**Vibrations (calculated, isolated molecules, harmonic)**

CP(C)/C=C/C=C/C=C\[SiH3], C8H15PSi:

Vibrational wavenumbers, cm⁻¹: 22, 24, 56, 66, 90, 132, 184, 202, 204, 226, 233, 240, 290, 322, 370, 406, 485, 536, 643, 656, 688, 721, 760, 768, 805, 807, 835, 887, 900, 929, 950, 961, 964, 968, 972, 1005, 1034, 1086, 1154, 1195, 1248, 1299, 1314, 1320, 1330, 1332, 1405, 1467, 1467, 1476, 1482, 1586, 1644, 1669, 2243, 2253, 2258, 3024, 3026, 3091, 3112, 3112, 3119, 3129, 3130, 3139, 3140, 3147, 3166
Zero-point energy: 125.7 kcal/mol
Entropy at 298.15 K (vibrations below 60 cm^-1 counted as 60): 500.5 J/(mol K)
Rotational constants (GHz): 3.010, 0.232, 0.228

COCC(=O)CBr, C4H7BrO2:

Vibrational wavenumbers, cm⁻¹: 41, 85, 97, 152, 199, 239, 354, 468, 489, 551, 669, 815, 910, 1015, 1021, 1115, 1170, 1188, 1230, 1238, 1248, 1294, 1399, 1457, 1476, 1497, 1502, 1518, 1779, 2990, 3004, 3052, 3066, 3122, 3151, 3207
Zero-point energy: 68.3 kcal/mol
Entropy at 298.15 K (vibrations below 60 cm^-1 counted as 60): 390.7 J/(mol K)
Rotational constants (GHz): 2.215, 1.139, 0.820

Cc1c(N)cc(C(N)=O)c2nccnc12, C10H10N4O:

Vibrational wavenumbers, cm⁻¹: 48, 80, 127, 133, 167, 216, 251, 290, 315, 323, 354, 375, 387, 388, 450, 462, 499, 528, 545, 581, 592, 646, 666, 690, 714, 721, 790, 834, 837, 875, 939, 949, 980, 1006, 1046, 1057, 1087, 1100, 1151, 1169, 1234, 1241, 1272, 1347, 1358, 1401, 1404, 1423, 1451, 1491, 1507, 1516, 1538, 1598, 1613, 1629, 1644, 1669, 1743, 3019, 3075, 3166, 3167, 3185, 3185, 3505, 3583, 3693, 3706
Zero-point energy: 122.6 kcal/mol
Entropy at 298.15 K (vibrations below 60 cm^-1 counted as 60): 461.4 J/(mol K)
Rotational constants (GHz): 0.775, 0.637, 0.350

C=C/C=C(/Oc1ccccc1)C(=O)N(C)C, C13H15NO2:

Vibrational wavenumbers, cm⁻¹: 32, 43, 49, 85, 91, 99, 139, 151, 161, 203, 215, 235, 266, 317, 325, 362, 374, 418, 423, 504, 523, 580, 604, 625, 638, 679, 704, 721, 769, 804, 836, 844, 912, 916, 929, 953, 982, 996, 1000, 1017, 1026, 1045, 1091, 1101, 1133, 1139, 1170, 1175, 1183, 1193, 1223, 1266, 1305, 1322, 1322, 1342, 1359, 1438, 1449, 1463, 1482, 1492, 1495, 1503, 1515, 1529, 1552, 1638, 1641, 1651, 1696, 1707, 3028, 3032, 3090, 3094, 3148, 3167, 3167, 3173, 3185, 3192, 3197, 3201, 3206, 3213, 3245
Zero-point energy: 159.4 kcal/mol
Entropy at 298.15 K (vibrations below 60 cm^-1 counted as 60): 533.1 J/(mol K)
Rotational constants (GHz): 0.808, 0.371, 0.321

C=C/C=C(\Oc1ccccc1)C(=O)N(C)C, C13H15NO2:

Vibrational wavenumbers, cm⁻¹: 31, 42, 48, 76, 92, 98, 136, 140, 149, 188, 202, 233, 284, 318, 330, 361, 378, 420, 432, 487, 505, 570, 604, 622, 689, 693, 704, 758, 768, 788, 842, 872, 906, 914, 934, 940, 982, 997, 1000, 1017, 1029, 1045, 1090, 1092, 1102, 1134, 1171, 1173, 1191, 1202, 1231, 1260, 1304, 1315, 1323, 1339, 1358, 1440, 1452, 1457, 1482, 1492, 1495, 1500, 1516, 1529, 1550, 1639, 1643, 1653, 1694, 1714, 3027, 3031, 3087, 3096, 3150, 3170, 3171, 3183, 3185, 3191, 3196, 3200, 3205, 3213, 3246
Zero-point energy: 159.4 kcal/mol
Entropy at 298.15 K (vibrations below 60 cm^-1 counted as 60): 536.1 J/(mol K)
Rotational constants (GHz): 0.637, 0.433, 0.324

C[S@@](=O)[C@H](N)C(=O)NCC1CCC1, C8H16N2O2S:

Vibrational wavenumbers, cm⁻¹: 28, 50, 69, 79, 112, 140, 156, 198, 218, 258, 264, 284, 291, 330, 336, 398, 413, 416, 548, 574, 635, 671, 700, 746, 772, 789, 796, 856, 888, 909, 938, 947, 954, 977, 980, 987, 1049, 1073, 1094, 1130, 1138, 1183, 1206, 1215, 1242, 1248, 1260, 1266, 1276, 1290, 1297, 1319, 1325, 1361, 1395, 1409, 1460, 1471, 1480, 1484, 1491, 1517, 1609, 1636, 1740, 3047, 3050, 3050, 3052, 3058, 3062, 3069, 3114, 3118, 3119, 3133, 3157, 3168, 3446, 3487, 3625
Zero-point energy: 154.6 kcal/mol
Entropy at 298.15 K (vibrations below 60 cm^-1 counted as 60): 502.0 J/(mol K)
Rotational constants (GHz): 1.172, 0.438, 0.372